Computed geometry and vibrations (gas phase, Å, at the energy minimum)

OB(O)[C@@H]1CNC[C@@H](OCc2cccc3nsnc23)C1, C12H16BN3O3S:

36
OB(O)[C@@H]1CNC[C@@H](OCc2cccc3nsnc23)C1 C12H16BN3O3S
C 0.30 -1.12 0.15
O -0.62 -0.77 -4.16
H -2.24 4.12 2.87
H -1.01 0.02 -4.55
C 0.79 -1.65 -2.27
C -1.17 2.39 3.56
S -0.18 3.65 -0.85
H 2.10 0.55 0.96
B 0.06 -0.46 -3.02
N 0.54 2.37 -0.18
C 0.06 2.28 1.07
O 0.85 -1.03 1.46
H -0.31 -0.24 -0.06
C -0.62 -2.33 0.17
H 2.01 -0.41 -0.96
H 2.03 -2.11 -0.56
H 0.55 1.04 -1.82
H 1.62 -1.94 -2.93
C 1.44 0.23 1.76
O 0.11 0.86 -2.66
N -1.11 4.15 0.36
H 0.03 0.66 4.02
C -0.14 -2.85 -2.13
H -0.61 -3.08 -3.09
H -1.63 2.39 4.54
N -1.18 -2.51 -1.17
H 2.03 0.06 2.65
C -0.21 1.38 3.26
H -0.03 -3.20 0.50
C 1.39 -1.30 -0.90
C -1.52 3.35 2.65
H -1.89 -3.23 -1.15
C 0.42 1.30 2.04
H -1.42 -2.16 0.88
H 0.44 -3.73 -1.81
C -0.89 3.30 1.38

Harmonic vibrations (cm^-1): 15, 34, 63, 81, 98, 110, 126, 158, 188, 218, 252, 266, 272, 308, 349, 370, 429, 442, 452, 463, 475, 485, 508, 522, 538, 556, 566, 600, 609, 676, 682, 693, 764, 770, 785, 804, 834, 853, 881, 897, 921, 926, 929, 945, 960, 977, 993, 996, 1020, 1031, 1064, 1070, 1087, 1101, 1114, 1130, 1146, 1161, 1172, 1199, 1224, 1258, 1276, 1288, 1289, 1297, 1312, 1327, 1345, 1361, 1383, 1389, 1397, 1404, 1410, 1419, 1437, 1451, 1484, 1499, 1504, 1506, 1517, 1527, 1590, 1649, 2934, 2950, 3007, 3018, 3024, 3046, 3065, 3095, 3106, 3108, 3179, 3198, 3221, 3548, 3770, 3858
Zero-point energy: 181.3 kcal/mol
Entropy at 298.15 K (vibrations below 60 cm^-1 counted as 60): 553.3 J/(mol K)
Rotational constants (GHz): 0.490, 0.236, 0.181

CC(=O)NCN(C[C@@H]1C[C@@H](NO)C[C@H]1C#N)[C@H]1CCCNC1, C15H27N5O2:

49
CC(=O)NCN(C[C@@H]1C[C@@H](NO)C[C@H]1C#N)[C@H]1CCCNC1 C15H27N5O2
H 0.85 -1.52 -4.45
N 0.88 -0.41 -0.55
H 2.05 -1.32 0.99
C -2.58 0.34 0.91
C -0.96 1.92 0.08
N 0.04 -1.85 -3.94
H -1.30 4.21 1.15
H 0.36 -3.80 -4.62
H 1.99 -2.97 -0.73
H 1.36 -4.66 -2.48
H -0.09 -0.47 1.28
H 0.25 -3.14 -0.89
N -1.86 3.53 1.66
H 1.49 2.29 3.81
C 1.15 -2.79 -1.40
C -2.07 1.12 2.13
O 1.51 -0.21 3.05
H 2.53 1.55 0.65
H -1.78 0.31 -1.13
C 2.07 -0.48 0.29
C -0.35 -0.56 0.23
H -0.20 -0.03 -2.97
H 2.28 -3.32 -3.15
C -0.12 -1.08 -2.72
H -0.75 -3.64 -3.26
C 1.33 -3.59 -2.69
O -1.75 3.98 3.02
C -1.43 0.47 -0.11
H 0.07 2.04 -0.24
H -2.79 -0.70 1.15
C 2.30 2.04 3.13
H -0.24 2.29 2.12
C 1.02 -1.29 -1.72
H -1.48 0.45 2.76
H -2.66 4.19 3.25
C 1.97 0.74 2.44
H -1.59 2.58 -0.51
C 0.20 -3.28 -3.67
H -0.78 -1.56 0.11
H 3.21 1.90 3.71
N -4.78 1.38 -0.07
H -2.87 1.52 2.74
H 2.93 -0.58 -0.36
C -1.18 2.24 1.57
H 1.94 -0.98 -2.22
H -1.07 -1.39 -2.27
C -3.81 0.93 0.37
N 2.23 0.71 1.10
H 2.46 2.87 2.43

Harmonic vibrations (cm^-1): 16, 23, 40, 49, 66, 68, 79, 94, 108, 113, 133, 138, 156, 173, 189, 221, 247, 266, 280, 296, 323, 329, 350, 356, 397, 418, 425, 446, 459, 475, 484, 495, 508, 535, 582, 617, 642, 661, 690, 767, 776, 794, 812, 858, 868, 876, 880, 884, 901, 910, 937, 941, 970, 974, 982, 1003, 1011, 1017, 1046, 1054, 1059, 1070, 1082, 1104, 1111, 1124, 1134, 1140, 1146, 1168, 1176, 1185, 1204, 1220, 1235, 1242, 1248, 1276, 1280, 1288, 1304, 1316, 1325, 1340, 1342, 1348, 1355, 1360, 1365, 1368, 1378, 1383, 1388, 1393, 1405, 1406, 1412, 1433, 1444, 1477, 1483, 1485, 1489, 1489, 1493, 1496, 1498, 1500, 1502, 1505, 1513, 1554, 1744, 2288, 2990, 3001, 3016, 3025, 3026, 3030, 3031, 3045, 3049, 3053, 3066, 3071, 3078, 3079, 3085, 3089, 3092, 3093, 3107, 3119, 3133, 3134, 3153, 3465, 3507, 3653, 3836
Zero-point energy: 270.6 kcal/mol
Entropy at 298.15 K (vibrations below 60 cm^-1 counted as 60): 662.3 J/(mol K)
Rotational constants (GHz): 0.372, 0.187, 0.139

CC(=O)NCN(C[C@@H]1C[C@H](NO)C[C@@H]1C#N)[C@@H]1CCCNC1, C15H27N5O2:

49
CC(=O)NCN(C[C@@H]1C[C@H](NO)C[C@@H]1C#N)[C@@H]1CCCNC1 C15H27N5O2
C 0.09 -0.27 2.89
C 1.98 -1.50 2.13
H 3.96 -1.70 0.14
H 0.05 -1.61 1.20
H 2.45 0.07 0.74
N 2.47 -2.38 1.07
H -2.02 -0.91 -0.89
H -1.18 2.61 -1.96
H -3.28 1.91 -3.10
H -2.09 1.10 0.52
H 0.39 1.26 -2.03
N -0.13 0.80 -0.04
C 0.77 0.69 -1.17
N -2.47 0.28 2.80
H -4.03 -0.30 -2.30
H -3.61 2.89 -0.38
O 3.89 -2.21 0.96
C 1.01 0.79 2.23
H 2.90 -3.27 -1.52
H -1.59 0.09 -2.30
H 3.15 0.32 2.32
C -3.74 1.83 -2.11
H 1.75 1.08 -0.93
C 2.26 -0.02 1.81
H -4.80 2.09 -2.23
C 0.46 -1.59 2.21
H 2.60 -2.69 -3.16
H -4.15 0.31 -0.65
C -2.12 0.09 -1.34
C -1.34 0.04 2.84
H 1.24 -3.15 -2.14
C -3.59 0.41 -1.59
H 0.10 -2.46 2.77
C 2.20 -1.27 -1.64
H -0.47 2.15 1.50
H 2.38 -3.34 1.39
C 2.22 -2.69 -2.14
O 3.24 -0.69 -1.33
N 0.99 -0.68 -1.60
C -1.71 2.53 -1.01
H 1.10 2.33 0.75
H 0.18 -1.23 -1.83
N -3.12 2.84 -1.26
H -1.30 3.29 -0.34
H 1.28 1.53 2.98
C 0.37 1.59 1.09
H 2.43 -1.75 3.10
C -1.52 1.13 -0.41
H 0.36 -0.33 3.95

Harmonic vibrations (cm^-1): 16, 53, 64, 74, 76, 100, 104, 119, 123, 142, 150, 154, 186, 192, 210, 232, 242, 262, 290, 312, 327, 358, 380, 392, 413, 436, 453, 464, 470, 492, 509, 530, 530, 548, 591, 617, 623, 643, 659, 711, 771, 783, 816, 866, 870, 878, 896, 901, 906, 912, 940, 951, 973, 978, 1003, 1012, 1020, 1035, 1048, 1053, 1057, 1065, 1088, 1100, 1113, 1126, 1133, 1142, 1167, 1170, 1175, 1187, 1197, 1220, 1245, 1260, 1271, 1286, 1293, 1304, 1307, 1317, 1328, 1335, 1346, 1352, 1353, 1362, 1376, 1380, 1383, 1389, 1391, 1398, 1403, 1413, 1426, 1435, 1444, 1475, 1483, 1490, 1491, 1492, 1494, 1496, 1502, 1506, 1509, 1519, 1532, 1570, 1714, 2285, 2989, 2991, 2996, 3019, 3021, 3027, 3040, 3041, 3054, 3056, 3057, 3063, 3068, 3071, 3077, 3086, 3092, 3093, 3122, 3134, 3135, 3148, 3162, 3479, 3503, 3626, 3658
Zero-point energy: 271.6 kcal/mol
Entropy at 298.15 K (vibrations below 60 cm^-1 counted as 60): 637.5 J/(mol K)
Rotational constants (GHz): 0.419, 0.211, 0.167

COc1ccc(B(O)OC(N)=O)cc1Cl, C8H9BClNO4:

24
COc1ccc(B(O)OC(N)=O)cc1Cl C8H9BClNO4
C 0.03 1.03 -0.12
N 4.83 0.83 -0.66
O 2.77 0.07 -0.38
H 5.82 0.71 -0.77
C -1.26 1.50 0.02
Cl -1.57 3.20 -0.08
H 4.42 1.74 -0.72
H -2.86 -1.45 0.47
O 2.01 -2.20 -0.07
H -5.51 0.91 0.68
O 4.51 -1.40 -0.43
C 0.31 -0.34 -0.04
C -0.75 -1.21 0.17
H -0.56 -2.27 0.24
C 4.07 -0.27 -0.49
O -3.55 1.17 0.36
C -2.06 -0.75 0.31
H 0.83 1.75 -0.28
H -4.49 -0.27 1.53
H 2.97 -2.36 -0.17
B 1.76 -0.89 -0.17
C -4.63 0.28 0.60
C -2.33 0.62 0.23
H -4.76 -0.42 -0.23

Harmonic vibrations (cm^-1): 31, 51, 69, 80, 96, 108, 136, 172, 186, 220, 245, 254, 314, 325, 371, 418, 448, 450, 548, 550, 572, 576, 650, 674, 720, 744, 764, 788, 830, 833, 850, 924, 939, 978, 1063, 1088, 1103, 1119, 1164, 1181, 1182, 1214, 1287, 1296, 1330, 1342, 1398, 1415, 1447, 1480, 1508, 1516, 1550, 1603, 1622, 1646, 1783, 3029, 3101, 3165, 3193, 3201, 3221, 3636, 3641, 3780
Zero-point energy: 110.4 kcal/mol
Entropy at 298.15 K (vibrations below 60 cm^-1 counted as 60): 517.0 J/(mol K)
Rotational constants (GHz): 1.109, 0.248, 0.203

C=C[C@@H](S/C=C\CO)C(N)=O, C7H11NO2S:

22
C=C[C@@H](S/C=C\CO)C(N)=O C7H11NO2S
C 2.01 0.84 -0.86
H -0.63 -2.70 0.25
C 0.78 1.05 -1.35
N -0.32 -2.12 1.02
O 0.15 -0.02 1.69
H -3.67 2.29 0.33
H 0.46 2.05 -1.58
C -0.45 -0.78 0.94
O 2.88 -0.46 0.96
H -2.15 -0.99 -0.36
C -1.97 1.06 0.19
C 2.59 -0.47 -0.43
C -1.37 -0.26 -0.15
H -3.97 0.57 -0.27
C -3.27 1.32 0.08
S -0.39 -0.23 -1.71
H 3.54 -0.64 -0.93
H -1.28 1.81 0.55
H 2.06 -0.24 1.42
H 0.43 -2.48 1.59
H 2.64 1.70 -0.70
H 1.92 -1.29 -0.69

Harmonic vibrations (cm^-1): 38, 65, 72, 115, 136, 158, 186, 226, 246, 267, 317, 387, 399, 453, 508, 526, 552, 598, 619, 657, 700, 744, 763, 827, 895, 942, 956, 992, 996, 1020, 1067, 1082, 1101, 1172, 1196, 1213, 1262, 1267, 1315, 1351, 1393, 1405, 1456, 1466, 1516, 1635, 1654, 1690, 1744, 3042, 3073, 3094, 3146, 3151, 3178, 3190, 3242, 3586, 3697, 3718
Zero-point energy: 110.7 kcal/mol
Entropy at 298.15 K (vibrations below 60 cm^-1 counted as 60): 461.3 J/(mol K)
Rotational constants (GHz): 1.355, 0.751, 0.627